Computed isomers (isolated molecules, 298.15 K)

C13H17F3N4OS (±0.04 eV)

isomer	relative enthalpy (eV)
O=C(N[C@H]1CSCc2[nH]cnc21)N[C@H]1CCC[C@@H]1C(F)(F)F	0.000
CN(C)[C@H]1C[C@H](SCC(=O)c2ncccn2)N(C(F)(F)F)C1	2.149

C13H19BrN2O3S2 (±0.013 eV)

isomer	relative enthalpy (eV)
ON[C@H](Cc1cnsc1)[C@H](O)[C@H]1C[C@H]2CC[C@H](O)[C@@]2(Br)S1	0.000
ON[C@H](Cc1cnsc1)[C@H](O)[C@@H]1C[C@@H]2CC[C@H](O)[C@]2(Br)S1	0.001
ON[C@H](Cc1cnsc1)[C@H](O)[C@@H]1C[C@@H]2CC[C@@H](O)[C@@]2(Br)S1	0.152
ON[C@H](Cc1cnsc1)[C@H](O)[C@@H]1C[C@H]2CC[C@@H](O)[C@]2(Br)S1	0.265

C9H12N2O3 (±0.01 eV)

isomer	relative enthalpy (eV)
NC(=O)[C@H](O)[C@@H](O)Cc1ccncc1	0.000
NC(=O)[C@H](O)[C@H](O)Cc1ccncc1	0.001

C14H18 (±0.01 eV)

isomer	relative enthalpy (eV)
C[C@H]1CCC=C[C@@H]1Cc1ccccc1	0.000
C[C@H]1CCC=C[C@H]1Cc1ccccc1	0.042

C13H12F3N (±0.012 eV)

isomer	relative enthalpy (eV)
N/C=C/C=C/C=C/c1ccc(C(F)(F)F)cc1	0.000
N/C=C/C=C\C=C\c1ccc(C(F)(F)F)cc1	0.037
N/C=C/C=C/C=C\c1ccc(C(F)(F)F)cc1	0.078
N/C=C/C=C\C=C/c1ccc(C(F)(F)F)cc1	0.143

C6H11O4P (±0.02 eV)

isomer	relative enthalpy (eV)
O=P(O)(O)O/C=C/C1CCC1	0.000
COP(=O)(/C=C/C(C)=O)OC	0.810
COP(=O)(/C=C\CC=O)OC	1.067
CP(C)[C@H](CC(=O)O)C(=O)O	1.130
C#CCCOP(=O)(OC)OC	1.357